## Effects of one substituent, computed (gas phase, 298.15 K, machine-learned potential, ±0.02 eV)

### Bond dissociation enthalpy

substituent: molecule; product; bond dissociation enthalpy (eV)
- methoxymethyl: COCc1cc(CF)on1; COCc1[c]c(CF)on1 + [H]; 5.284
- 2-thienyl: FCc1cc(-c2cccs2)no1; FCc1[c]c(-c2cccs2)no1 + [H]; 5.301
- H: FCc1ccno1; FCc1[c]cno1 + [H]; 5.312
- fluoro: FCc1cc(F)no1; FCc1[c]c(F)no1 + [H]; 5.371
- cyano: N#Cc1cc(CF)on1; N#Cc1[c]c(CF)on1 + [H]; 5.377

- acetyl: CC(=O)C(=O)COc1ccccc1; CC(=O)[C]=O + [CH2]Oc1ccccc1; 3.392
- H: O=CCOc1ccccc1; [CH]=O + [CH2]Oc1ccccc1; 3.424
- vinyl: C=CC(=O)COc1ccccc1; C=C[C]=O + [CH2]Oc1ccccc1; 3.452
- fluoromethyl: O=C(CF)COc1ccccc1; O=[C]CF + [CH2]Oc1ccccc1; 3.460
- carboxy: O=C(O)C(=O)COc1ccccc1; O=[C]C(=O)O + [CH2]Oc1ccccc1; 3.542

### Deprotonation enthalpy

substituent: molecule; product; deprotonation enthalpy (eV)
- nitro: O=[N+]([O-])CNS(=O)(=O)c1cccc(C2CC2)c1; O=[N+]([O-])[CH-]NS(=O)(=O)c1cccc(C2CC2)c1; 14.595
- formyl: O=CCNS(=O)(=O)c1cccc(C2CC2)c1; O=C[CH-]NS(=O)(=O)c1cccc(C2CC2)c1; 14.628
- acetyl: CC(=O)CNS(=O)(=O)c1cccc(C2CC2)c1; CC(=O)[CH-]NS(=O)(=O)c1cccc(C2CC2)c1; 14.794
- methoxycarbonyl: COC(=O)CNS(=O)(=O)c1cccc(C2CC2)c1; COC(=O)[CH-]NS(=O)(=O)c1cccc(C2CC2)c1; 15.109
- carbamoyl: NC(=O)CNS(=O)(=O)c1cccc(C2CC2)c1; NC(=O)[CH-]NS(=O)(=O)c1cccc(C2CC2)c1; 15.282